## Geometry, calculated (isolated molecules, Å, at the energy minimum)

### O=C(O)CCC(O)=S, C4H6O3S

14
O=C(O)CCC(O)=S C4H6O3S
H 1.1254 0.7846 0.8242
H 1.3481 1.9642 -2.3929
C -0.6105 -0.1878 0.0154
O 0.9981 1.7311 -1.5222
O -2.4722 -0.8920 1.2759
C 1.4160 0.4874 -1.2511
H -1.1259 0.7228 -0.2914
S 2.3368 -0.3790 -2.2724
C 0.8979 0.0256 0.0756
C -1.1588 -0.6009 1.3522
H -2.7492 -1.1387 2.1672
H 1.3995 -0.8944 0.3561
O -0.5338 -0.6673 2.3769
H -0.8712 -0.9556 -0.7137

Rotational constants (GHz): 4.155, 0.701, 0.680

### O=CCC(=S)OC(F)(F)F, C4H3F3O2S

13
O=CCC(=S)OC(F)(F)F C4H3F3O2S
C -0.5775 0.9791 -0.9775
H -0.2498 1.8767 -1.4995
C -0.7874 -0.1175 -2.0033
H -1.5416 1.1905 -0.5091
C 0.5216 -0.9141 1.9139
C 0.4325 0.5950 0.0584
O -0.1724 -0.2977 0.9014
F -0.3377 -1.7307 2.4945
F 1.5414 -1.6184 1.4662
H -1.5369 0.1202 -2.7766
F 0.9535 -0.0487 2.8152
S 1.9484 1.1287 0.1246
O -0.1942 -1.1632 -2.0081

Rotational constants (GHz): 1.649, 0.880, 0.704

### O=[N+]([O-])C(=S)CCF, C3H4FNO2S

12
O=[N+]([O-])C(=S)CCF C3H4FNO2S
H -0.1283 0.9534 1.6332
F 2.0933 0.2840 0.4325
C 1.0674 -0.5911 0.7423
H 1.0161 -1.3420 -0.0447
H 1.3082 -1.0743 1.6868
C -0.6239 0.8539 -0.4064
C -0.2295 0.1850 0.8716
S -0.8695 2.4037 -0.6939
O -1.3709 -1.1850 -1.2146
H -1.0184 -0.5100 1.1619
O -0.4256 0.1605 -2.6380
N -0.8188 -0.1381 -1.5306

Rotational constants (GHz): 1.965, 1.489, 1.096